Computed enthalpies of isomers (gas phase, 298.15 K):

C14H26N2O (±1.1 kJ/mol)

isomer	ΔH relative to the lowest isomer listed (kJ/mol)
CN(C)[C@H]1CC[C@]23CCCC[C@@H]2NCO[C@H]3C1	61.1
CN(C)[C@H]1CC[C@]23CCCC[C@@H]2NCO[C@@H]3C1	49.4
CN(C)[C@H]1CC[C@]23CCCC[C@H]2NCO[C@@H]3C1	23.0
CN(C)[C@H]1CC[C@]23CCCC[C@H]2NCO[C@H]3C1	0.0

C9H14N2 (±2 kJ/mol)

isomer	ΔH relative to the lowest isomer listed (kJ/mol)
CC(C)c1ccc(CN)nc1	46.2
CC(C)(C)c1cccnc1N	17.7
CC(C)(C)c1ccnc(N)c1	0.0

C5H11N3O (±0.8 kJ/mol)

isomer	ΔH relative to the lowest isomer listed (kJ/mol)
C/N=C(/CN)NC(C)=O	1.0
C/N=C(\CN)NC(C)=O	0.0